Bond strengths, computed (gas phase, 298.15 K, some bonds left out, machine-learned potential, ±2 kJ/mol)

C#CCNC(=O)COC

bond	radicals formed	bond dissociation enthalpy (kJ/mol)
C-C	[C]#C + [CH2]NC(=O)COC	483.8
C-N	C#C[CH2] + COCC([NH])=O	358.7
C-N	C#CC[NH] + COC[C]=O	413.3
C-C	C#CCN[C]=O + [CH2]OC	357.6
C-O	C#CCNC([CH2])=O + methoxy radical, C[O]	346.1
C-O	C#CCNC(=O)C[O] + methyl radical, [CH3]	350.4
C-H	[C]#CCNC(=O)COC + hydrogen atom, [H]	558.2
C-H	C#C[CH]NC(=O)COC + hydrogen atom, [H]	342.3
N-H	C#CC[N]C(=O)COC + hydrogen atom, [H]	466.7
C-H	C#CCNC(=O)[CH]OC + hydrogen atom, [H]	373.2
C-H	C#CCNC(=O)CO[CH2] + hydrogen atom, [H]	406.1

COC(C)(O)CN

bond	radicals formed	bond dissociation enthalpy (kJ/mol)
C-O	methyl radical, [CH3] + CC([O])(O)CN	356.7
C-O	methoxy radical, C[O] + C[C](O)CN	374.8
C-C	CO[C](O)CN + methyl radical, [CH3]	372.1
C-O	CO[C](C)CN + hydroxyl radical, [OH]	434.1
C-C	CO[C](C)O + [CH2]N	352.7
C-N	[CH2]C(C)(O)OC + amino radical, [NH2]	380.4
C-H	[CH2]OC(C)(O)CN + hydrogen atom, [H]	401.7
C-H	[CH2]C(O)(CN)OC + hydrogen atom, [H]	430.4
C-H	COC(C)(O)[CH]N + hydrogen atom, [H]	396.9
N-H	COC(C)(O)C[NH] + hydrogen atom, [H]	427.1

CC(C)CC(C)C=O

bond	radicals formed	bond dissociation enthalpy (kJ/mol)
C-C	methyl radical, [CH3] + C[CH]CC(C)C=O	368.2
C-C	isopropyl radical, C[CH]C + [CH2]C(C)C=O	366.3
C-C	[CH2]C(C)C + C[CH]C=O	327.7
C-C	CC(C)C[CH]C=O + methyl radical, [CH3]	330.3
C-C	C[CH]CC(C)C + formyl radical, [CH]=O	342.1
C-H	[CH2]C(C)CC(C)C=O + hydrogen atom, [H]	425.5
C-H	C[C](C)CC(C)C=O + hydrogen atom, [H]	405.1
C-H	CC(C)[CH]C(C)C=O + hydrogen atom, [H]	413.5
C-H	C[C](C=O)CC(C)C + hydrogen atom, [H]	357.1
C-H	[CH2]C(C=O)CC(C)C + hydrogen atom, [H]	424.5
C-H	CC(C)CC(C)[C]=O + hydrogen atom, [H]	371.8

CC(C)C1CC1N(C)C

bond	radicals formed	bond dissociation enthalpy (kJ/mol)
C-C	methyl radical, [CH3] + C[CH]C1CC1N(C)C	364.0
C-C	isopropyl radical, C[CH]C + CN(C)C1[CH]C1	411.2
C-N	CC(C)C1[CH]C1 + C[N]C	378.3
C-N	C[N]C1CC1C(C)C + methyl radical, [CH3]	319.1
C-H	[CH2]C(C)C1CC1N(C)C + hydrogen atom, [H]	425.9
C-H	C[C](C)C1CC1N(C)C + hydrogen atom, [H]	401.7
C-H	CC(C)[C]1CC1N(C)C + hydrogen atom, [H]	450.2
C-H	CC(C)C1[CH]C1N(C)C + hydrogen atom, [H]	458.1
C-H	CC(C)C1C[C]1N(C)C + hydrogen atom, [H]	413.3
C-H	[CH2]N(C)C1CC1C(C)C + hydrogen atom, [H]	396.7